Calculated enthalpies of isomers (isolated molecules, 298.15 K)

C13H19F4N3O2S (±1.4 kJ/mol):

isomer: ΔH relative to the lowest isomer listed (kJ/mol)
- N[C@]1(/C=N/O)C[C@](C(F)F)(C(F)(F)/C=N\O)[C@H]2SCCCC[C@@H]21: 10.5
- N[C@]1(/C=N/O)C[C@](C(F)F)(C(F)(F)/C=N/O)[C@H]2SCCCC[C@@H]21: 0.0
- N[C@]1(/C=N\O)C[C@](C(F)F)(C(F)(F)/C=N/O)[C@@H]2SCCCC[C@@H]21: 18.4
- N[C@]1(/C=N/O)C[C@](C(F)F)(C(F)(F)/C=N/O)[C@@H]2SCCCC[C@@H]21: 12.6

C8H14O4 (±2 kJ/mol):

- COC(=O)CCCCOC(C)=O: 76.9
- CC(=O)OCCCCOC(C)=O: 67.8
- CC(C)(C)CC(C(=O)O)C(=O)O: 6.8
- CC(C)[C@H](CCC(=O)O)C(=O)O: 0.0
- CC(=O)OC[C@H](CC=O)CCO: 142.4
- COC[C@H](CC=O)CCC(=O)O: 152.8
- COC(=O)CCCCC(=O)OC: 88.1
- CC(C)C[C@H](CC(=O)O)C(=O)O: 0.3

C5H11NO (±0.7 kJ/mol):

- C/N=C(/C)COC: 3.5
- C/N=C(\C)COC: 0.0

C9H10O2S (±0.9 kJ/mol):

- C[S@](=O)[C@H](C=O)c1ccccc1: 1.2
- C[S@](=O)[C@@H](C=O)c1ccccc1: 0.0

C18H16N4O (±4 kJ/mol):

- O=C(Nc1ccc2c(c1)NCC2)Nc1cccc2cnccc12: 12.1
- O=C(Nc1ccc2cccnc2c1)c1ncc2c(n1)CCCC2: 0.0

C10H16ClFN4OSi (±1.2 kJ/mol):

- C[Si](C)(C)/C(=N\O)[C@](CF)(CCl)c1ncncn1: 0.0
- C[Si](C)(C)/C(=N/O)[C@](CF)(CCl)c1ncncn1: 11.5

C17H28N2O3 (±1.3 kJ/mol):

- COC(=O)[C@H]1N[C@H]2CCC[C@H](C)[C@@H]2[C@@H]1O[C@H]1C[C@H]2CN[C@H]2C1: 25.5
- COC(=O)[C@H]1N[C@H]2CCC[C@H](C)[C@H]2[C@@H]1O[C@@H]1C[C@H]2CN[C@H]2C1: 0.0
- COC(=O)[C@H]1N[C@H]2CCC[C@H](C)[C@H]2[C@@H]1O[C@H]1C[C@@H]2CN[C@H]2C1: 118.5

C9H11ClN2 (±0.9 kJ/mol):

- C/N=C(/N)Cc1ccc(Cl)cc1: 9.7
- C/N=C(\N)Cc1ccc(Cl)cc1: 0.0